Relaxed molecules: calculated positions (Å); atoms in the order of the SMILES, hydrogens last

C=NC(=O)CCN:

atom  x (Å)   y (Å)   z (Å)
C1    2.750   -0.358  -0.812
N2    2.121   0.369   0.018
C3    0.838   -0.081  0.411
O4    0.667   -1.161  0.927
C5    -0.249  0.939   0.198
C6    -1.627  0.396   0.520
N7    -1.962  -0.692  -0.398
H8    2.325   -1.268  -1.235
H9    3.750   -0.068  -1.111
H10   -0.202  1.270   -0.842
H11   -0.004  1.804   0.816
H12   -2.355  1.195   0.383
H13   -1.656  0.098   1.573
H14   -1.451  -1.521  -0.124
H15   -2.944  -0.918  -0.326

COCC/N=C(\CCF)OC:

atom  x (Å)   y (Å)   z (Å)
C1    -2.941  0.671   -0.528
O2    -1.772  0.314   0.171
C3    -1.293  1.378   0.964
C4    -0.014  0.937   1.641
N5    1.059   0.793   0.681
C6    1.312   -0.333  0.161
C7    0.673   -1.677  0.374
C8    0.058   -2.189  -0.913
F9    -0.543  -3.417  -0.662
O10   2.304   -0.447  -0.754
C11   3.004   0.755   -1.061
H12   -3.250  -0.193  -1.110
H13   -2.755  1.513   -1.202
H14   -3.745  0.946   0.162
H15   -1.100  2.257   0.339
H16   -2.040  1.647   1.721
H17   0.276   1.715   2.348
H18   -0.215  0.030   2.215
H19   1.439   -2.379  0.704
H20   -0.104  -1.619  1.127
H21   -0.712  -1.505  -1.265
H22   0.811   -2.338  -1.683
H23   3.472   1.162   -0.168
H24   2.324   1.501   -1.467
H25   3.752   0.474   -1.795

C=Cc1ncccc1S(C)(=O)=O:

atom  x (Å)   y (Å)   z (Å)
C1    -2.841  0.442   0.959
C2    -1.855  -0.114  0.248
C3    -0.473  -0.197  0.751
N4    -0.301  0.003   2.067
C5    0.925   -0.065  2.574
C6    2.063   -0.334  1.824
C7    1.909   -0.523  0.461
C8    0.631   -0.455  -0.083
S9    0.505   -0.671  -1.839
C10   0.053   0.937   -2.412
O11   1.824   -0.953  -2.324
O12   -0.571  -1.570  -2.136
H13   -3.845  0.482   0.565
H14   -2.653  0.853   1.940
H15   -2.051  -0.536  -0.726
H16   0.999   0.100   3.642
H17   3.034   -0.388  2.293
H18   2.747   -0.723  -0.190
H19   0.849   1.633   -2.166
H20   -0.059  0.846   -3.491
H21   -0.887  1.232   -1.955

CC(=O)CC(=C=O)Cc1cccs1:

atom  x (Å)   y (Å)   z (Å)
C1    1.171   1.112   2.381
C2    -0.163  1.002   1.689
O3    -0.795  1.974   1.342
C4    -0.648  -0.417  1.435
C5    -1.754  -0.503  0.424
C6    -2.877  -1.114  0.728
O7    -3.874  -1.659  0.990
C8    -1.567  0.098   -0.954
C9    -0.224  -0.244  -1.524
C10   0.825   0.605   -1.746
C11   1.980   -0.055  -2.253
C12   1.788   -1.397  -2.396
S13   0.208   -1.863  -1.920
H14   1.234   0.417   3.218
H15   1.953   0.838   1.671
H16   1.331   2.130   2.719
H17   0.214   -1.011  1.113
H18   -0.958  -0.830  2.398
H19   -1.630  1.184   -0.886
H20   -2.364  -0.239  -1.619
H21   0.762   1.667   -1.551
H22   2.905   0.443   -2.499
H23   2.482   -2.135  -2.761

O[C@H](CF)[C@H](O)CCc1ccccc1:

atom  x (Å)   y (Å)   z (Å)
O1    -0.922  -2.841  2.005
C2    0.291   -2.263  1.533
C3    0.973   -1.519  2.655
F4    0.118   -0.519  3.113
C5    -0.002  -1.416  0.297
O6    -0.723  -2.211  -0.631
C7    1.251   -0.924  -0.399
C8    0.942   -0.158  -1.690
C9    0.120   1.076   -1.433
C10   0.714   2.231   -0.923
C11   -0.046  3.356   -0.632
C12   -1.421  3.343   -0.848
C13   -2.024  2.199   -1.360
C14   -1.258  1.074   -1.647
H15   -1.397  -2.150  2.478
H16   0.925   -3.101  1.237
H17   1.165   -2.190  3.490
H18   1.899   -1.048  2.334
H19   -0.611  -0.557  0.602
H20   -1.365  -2.709  -0.113
H21   1.887   -1.782  -0.629
H22   1.804   -0.267  0.277
H23   0.413   -0.820  -2.374
H24   1.885   0.122   -2.163
H25   1.784   2.248   -0.756
H26   0.431   4.243   -0.239
H27   -2.016  4.217   -0.621
H28   -3.091  2.182   -1.533
H29   -1.728  0.179   -2.032

N#C/C=N\C(=O)C[C@H]1CO1:

atom  x (Å)   y (Å)   z (Å)
N1    -1.973  2.160   -0.853
C2    -0.855  1.969   -1.078
C3    0.543   1.786   -1.408
N4    1.388   1.167   -0.692
C5    1.000   0.626   0.560
O6    0.639   1.333   1.466
C7    1.170   -0.869  0.665
C8    -0.101  -1.590  0.287
C9    -1.430  -1.045  0.552
O10   -0.862  -1.001  -0.768
H11   0.869   2.234   -2.339
H12   1.975   -1.188  0.006
H13   1.432   -1.107  1.695
H14   -0.002  -2.668  0.212
H15   -2.264  -1.725  0.657
H16   -1.530  -0.083  1.035